**Calculated conformers (isolated molecules, atoms numbered as in the SMILES, hydrogens last, ±0.1 kcal/mol)**

C=C/C=C(\C#CC)C(=O)C(C)(C)C:

conformer: shape | energy above the lowest (kcal/mol)
1: C1-C2-C3-C4 -180°; C3-C4-C8-O9 10°; C4-C8-C10-C11 175° | 0.00
2: C1-C2-C3-C4 -179°; C3-C4-C8-O9 11°; C4-C8-C10-C11 -68° | 0.02
3: C1-C2-C3-C4 179°; C3-C4-C8-O9 -50°; C4-C8-C10-C11 22° | 3.02
4: C1-C2-C3-C4 -13°; C3-C4-C8-O9 21°; C4-C8-C10-C11 167° | 4.07

C=C/C=C(/C#CC)C(=O)C(F)(F)F:

1: C1-C2-C3-C4 -180°; C3-C4-C8-O9 18°; C4-C8-C10-F11 50° | 0.00
2: C1-C2-C3-C4 180°; C3-C4-C8-O9 20°; C4-C8-C10-F11 -71° | 0.00
3: C1-C2-C3-C4 179°; C3-C4-C8-O9 -16°; C4-C8-C10-F11 -52° | 0.02
4: C1-C2-C3-C4 180°; C3-C4-C8-O9 18°; C4-C8-C10-F11 -69° | 0.02

C=C/C=C(\C#CC)C(=O)C(F)(F)F:

1: C1-C2-C3-C4 -180°; C3-C4-C8-O9 0°; C4-C8-C10-F11 60° | 0.00
2: C1-C2-C3-C4 -180°; C3-C4-C8-O9 0°; C4-C8-C10-F11 -179° | 0.00
3: C1-C2-C3-C4 -5°; C3-C4-C8-O9 0°; C4-C8-C10-F11 60° | 3.60
4: C1-C2-C3-C4 3°; C3-C4-C8-O9 -179°; C4-C8-C10-F11 59° | 4.29

C=C/C=C(/C#CC)C(=O)C1CC1:

1: C1-C2-C3-C4 179°; C3-C4-C8-O9 27°; C4-C8-C10-C11 -145° | 0.00
2: C1-C2-C3-C4 179°; C3-C4-C8-O9 28°; C4-C8-C10-C11 -144° | 0.03
3: C1-C2-C3-C4 179°; C3-C4-C8-O9 133°; C4-C8-C10-C11 -150° | 2.56
4: C1-C2-C3-C4 36°; C3-C4-C8-O9 -126°; C4-C8-C10-C11 138° | 5.42

C=C/C=C(\C#CC)C(=O)C=O:

1: C1-C2-C3-C4 180°; C3-C4-C8-O9 174°; C4-C8-C10-O11 -19° | 0.00
2: C1-C2-C3-C4 180°; C3-C4-C8-O9 -14°; C4-C8-C10-O11 -29° | 0.82
3: C1-C2-C3-C4 -7°; C3-C4-C8-O9 -173°; C4-C8-C10-O11 21° | 3.79

C=C/C=C(/C#CC)C(=O)COC:

1: C1-C2-C3-C4 -179°; C3-C4-C8-O9 -4°; C4-C8-C10-O11 179°; C8-C10-O11-C12 76° | 0.00
2: C1-C2-C3-C4 179°; C3-C4-C8-O9 7°; C4-C8-C10-O11 176°; C8-C10-O11-C12 77° | 0.03
3: C1-C2-C3-C4 179°; C3-C4-C8-O9 33°; C4-C8-C10-O11 48°; C8-C10-O11-C12 68° | 1.04
4: C1-C2-C3-C4 179°; C3-C4-C8-O9 29°; C4-C8-C10-O11 52°; C8-C10-O11-C12 -161° | 1.39
5: C1-C2-C3-C4 -180°; C3-C4-C8-O9 31°; C4-C8-C10-O11 50°; C8-C10-O11-C12 -163° | 1.40